Effects of one substituent, computed (gas phase)

Length of the C-C bond

substituent,molecule,length of the C-C bond (Å)
trifluoromethyl,O=C(O)COC(=O)CC(F)(F)F,1.505
diazomethyl,[N-]=[N+]=CCC(=O)OCC(=O)O,1.512
peroxycarboxy,O=C(O)COC(=O)CC(=O)OO,1.508
phenyl,O=C(O)COC(=O)Cc1ccccc1,1.508
methoxy,COCC(=O)OCC(=O)O,1.514
hydroxymethyl,O=C(O)COC(=O)CCO,1.500
formyl,O=CCC(=O)OCC(=O)O,1.502
cyano,N#CCC(=O)OCC(=O)O,1.514
nitroamino,O=C(O)COC(=O)CN[N+](=O)[O-],1.512
nitro,O=C(O)COC(=O)C[N+](=O)[O-],1.509
carboxy,O=C(O)COC(=O)CC(=O)O,1.499
cyclopropyl,O=C(O)COC(=O)CC1CC1,1.502

substituent,molecule,length of the C-C bond (Å)
carboxy,O=C(O)CNC(=O)CO[N+](=O)[O-],1.516
bromo,O=C(CO[N+](=O)[O-])NCBr,1.517
ethyl,CCCNC(=O)CO[N+](=O)[O-],1.521
aminomethyl,NCCNC(=O)CO[N+](=O)[O-],1.520
H,CNC(=O)CO[N+](=O)[O-],1.519
amino,NCNC(=O)CO[N+](=O)[O-],1.519
methoxycarbonyl,COC(=O)CNC(=O)CO[N+](=O)[O-],1.517
phenyl,O=C(CO[N+](=O)[O-])NCc1ccccc1,1.521

Length of the C:O bond

substituent,molecule,length of the C:O bond (Å)
trifluoromethyl,OCc1cc(C(F)(F)F)on1,1.340
dimethylamino,CN(C)c1cc(CO)no1,1.343
carbamoyl,NC(=O)c1cc(CO)no1,1.349
ethynyl,C#Cc1cc(CO)no1,1.352
hydroxy,OCc1cc(O)on1,1.335
amino,Nc1cc(CO)no1,1.338
isopropyl,CC(C)c1cc(CO)no1,1.348
methylthio,CSc1cc(CO)no1,1.344
fluoro,OCc1cc(F)on1,1.325
carboxy,O=C(O)c1cc(CO)no1,1.343
formyl,O=Cc1cc(CO)no1,1.348
tert-butyl,CC(C)(C)c1cc(CO)no1,1.347